Reaction enthalpies from bond strengths (calculated, isolated molecules, 298.15 K, bond dissociation enthalpies in kJ/mol, ±2 kJ/mol)

CC(=O)Nc1nnsn1 + water (O) → Oc1nnsn1 + acetamide (CC(N)=O): ΔH 16 kJ/mol
  broken: C-N in CC(=O)Nc1nnsn1 485, O-H in water (O) 496
  formed: C-O in Oc1nnsn1 498, N-H in acetamide (CC(N)=O) 467

COC(=O)[SiH2]CC(N)=O + hydrogen ([H][H]) → formamide (NC=O) + COC(=O)[SiH2]C: ΔH -10 kJ/mol
  broken: C-C in COC(=O)[SiH2]CC(N)=O 373, H-H in hydrogen ([H][H]) 435
  formed: C-H in formamide (NC=O) 393, C-H in COC(=O)[SiH2]C 425